# Geometry (calculated, isolated molecules, Å, at the energy minimum)

27
C10H14O3
C -2.765 -0.066 2.840
C 2.924 -1.926 -1.068
H -1.728 -0.598 -0.791
O 0.730 0.137 -1.814
C -2.968 0.536 4.010
H 3.059 -0.889 -0.804
H 2.388 2.734 -2.889
H -3.168 -0.031 4.907
H 0.806 2.129 -3.447
H -2.534 1.734 1.736
H 1.638 -3.558 -1.459
H -2.944 1.614 4.096
O 0.502 -1.973 -0.996
C 1.767 1.856 -3.017
H -2.788 -1.149 2.782
C -2.476 0.659 1.556
H 1.216 -0.394 0.121
C 1.560 1.193 -1.690
C 1.738 -2.518 -1.188
C 0.459 -0.628 -0.625
O 2.065 1.535 -0.651
H -3.231 0.407 0.809
H -0.270 0.575 1.638
H 2.245 1.153 -3.696
C -1.121 0.308 1.019
H 3.805 -2.525 -1.236
C -0.910 -0.313 -0.139
SMILES: C=CC/C=C/[C@@H](OC=C)OC(C)=O

31
C11H18OS
H 3.276 0.534 1.913
H 3.018 1.938 2.953
C -2.494 -1.871 -0.081
C 1.231 1.266 1.954
H -3.491 -2.210 -0.360
H 2.378 -2.519 -1.932
H -2.531 -1.510 0.947
H 3.060 2.137 1.203
H 0.737 -3.207 -2.004
C -3.009 0.412 -1.011
C 1.477 -2.613 -2.533
H -0.592 2.442 2.080
H -3.080 0.841 -0.012
C 0.842 0.595 0.683
S 0.809 -0.981 -2.934
H -1.956 -1.156 -2.035
H 0.939 0.607 2.777
H 1.723 -3.094 -3.477
C 1.512 0.234 -0.437
C -2.027 -0.759 -1.021
C -0.653 -0.311 -0.670
H -2.693 1.195 -1.698
H 0.736 3.050 3.075
C 0.541 -0.357 -1.322
C 0.485 2.591 2.119
C 2.738 1.476 2.008
H 2.562 0.369 -0.634
O -0.483 0.270 0.552
H -1.817 -2.725 -0.117
H 0.764 3.281 1.322
H -4.002 0.074 -1.307
SMILES: CSc1cc(C(C)C)oc1C(C)C

46
C17H23N3O3
H -3.280 -0.795 1.992
C 0.021 -0.684 1.649
H 1.991 0.774 2.528
C 1.121 2.475 1.496
H -0.347 2.118 -6.091
H -1.423 -1.052 0.100
C 0.028 -2.664 0.133
C -1.112 0.221 -5.506
C 1.809 1.104 1.501
C 0.757 -0.276 -2.577
N -0.835 -0.552 -4.480
H -2.145 1.626 2.389
H 1.476 0.419 -2.161
N 0.430 1.324 -4.371
H -0.586 -3.338 -0.468
H 2.786 1.216 1.023
N -0.371 1.339 -5.458
H 2.328 3.282 3.164
C 1.903 -0.998 0.069
O -1.440 -3.211 2.521
C -1.827 -2.329 1.784
O -0.763 0.169 2.475
C 1.098 -2.009 -0.748
H 0.506 -3.272 0.903
C 1.007 0.044 0.743
O 2.484 4.462 1.545
H -3.678 -2.000 0.776
C -3.255 -1.862 1.772
C 0.119 0.163 -3.808
H -0.684 3.481 2.079
H -1.350 1.331 0.845
H 0.443 0.545 -0.048
H 0.955 2.779 0.460
C -0.203 2.518 2.263
H -0.009 2.453 3.338
H 2.464 -1.535 0.839
C 2.050 3.488 2.110
H -0.250 -2.084 -2.491
H -1.823 0.017 -6.288
C -1.183 1.405 1.924
H 2.639 -0.496 -0.561
C 0.481 -1.449 -2.000
H 0.587 -1.293 2.361
C -0.859 -1.636 0.835
H 1.776 -2.807 -1.067
H -3.838 -2.411 2.505
SMILES: CC(=O)[C@@H]1C[C@@H](/C=C/c2nc[nH]n2)C[C@@H]2C[C@H](C=O)CCO[C@H]21

46
C17H23N3O3
H -0.763 -1.149 1.217
H 0.399 -1.011 -2.314
H 1.000 -2.168 -0.232
N 0.181 -5.384 -3.330
H 2.142 -2.564 3.287
O 0.981 -0.356 3.337
H -2.269 -1.072 -0.917
H -2.564 -3.262 -1.681
C -0.948 1.280 -0.057
H -2.108 3.004 -0.587
N 0.735 -3.427 -2.552
H 1.137 -3.145 1.928
O 1.200 1.530 1.041
O -2.508 5.395 1.608
C 0.810 -1.097 -0.228
H 2.603 -2.241 1.598
H 2.335 2.853 2.048
C 1.768 -2.335 2.294
H -0.394 3.196 -0.872
C -0.127 -0.753 -1.395
C -0.414 0.749 -1.390
C -1.583 -2.815 -1.771
C 0.512 3.842 1.502
C 1.277 2.609 1.956
H -1.930 0.838 0.144
C -0.054 0.859 1.104
H 0.198 -6.296 -3.750
H 0.579 4.582 2.305
H -0.537 1.109 2.051
H -1.492 3.126 1.975
C 1.000 -1.040 2.337
H 1.007 4.270 0.626
C -1.606 4.949 0.943
H 0.921 2.274 2.934
N -0.974 -4.884 -2.848
H -1.114 1.004 -2.190
C -0.964 3.602 1.147
C 1.182 -4.510 -3.148
C 0.205 -0.643 1.098
H 0.520 1.274 -1.603
C -1.123 2.805 -0.157
C -0.600 -3.694 -2.387
H 2.196 -4.700 -3.454
H 1.765 -0.589 -0.379
C -1.397 -1.558 -1.343
H -1.185 5.542 0.106
SMILES: CC(=O)[C@@H]1C[C@@H](/C=C\c2nc[nH]n2)C[C@@H]2C[C@H](C=O)CCO[C@@H]21